Relaxed molecules: calculated positions (nm); atoms in no particular order

atom x y z
H1 0.0326 0.1117 0.1760
H2 0.1901 -0.1738 -0.3140
N3 0.0123 0.0311 -0.0189
C4 -0.1676 0.1389 0.1031
N5 -0.2141 0.0121 0.1582
H6 0.0173 0.2286 0.0422
H7 -0.2105 -0.0600 0.0873
H8 -0.2158 0.1664 0.0088
C9 0.0815 -0.0674 0.0177
C10 -0.0175 0.1328 0.0811
S11 0.1161 -0.2058 -0.0929
H12 0.2585 -0.0511 -0.2032
H13 -0.1883 0.2175 0.1756
C14 0.1689 -0.1055 -0.2321
H15 0.1236 -0.0838 0.1176
H16 -0.3106 0.0193 0.1874
H17 0.0879 -0.0376 -0.2575
O18 0.2351 -0.2734 -0.0364

Bonds of each atom but hydrogen, with their lengths:
N3: C9 0.1258, C10 0.1457
C4: N5 0.1459, H8 0.1094, C10 0.1518, H13 0.1089
N5: C4 0.1459, H7 0.1012, H16 0.1011
C9: N3 0.1258, S11 0.1805, H15 0.1096
C10: H1 0.1094, N3 0.1457, C4 0.1518, H6 0.1091
S11: C9 0.1805, C14 0.1795, O18 0.1481
C14: H2 0.1087, S11 0.1795, H12 0.1087, H17 0.1087
O18: S11 0.1481

Double bonds: N3=C9, S11=O18

SMILES: C[S@@](=O)/C=N/CCN

Atoms in the order of the SMILES: C14, S11, O18, C9, N3, C10, C4, N5


atom x y z
H1 0.0573 0.0024 -0.2074
H2 0.1554 0.0420 -0.0150
N3 -0.1531 -0.1283 0.2592
C4 -0.0534 0.2055 0.1857
H5 0.0763 0.2653 -0.1008
C6 -0.0801 -0.1016 -0.0765
H7 -0.1336 -0.1969 -0.0768
H8 0.0572 -0.2929 0.0529
H9 -0.0378 0.1520 0.2784
H10 -0.0729 0.1793 -0.1325
C11 -0.0016 -0.0898 -0.2065
H12 -0.0768 0.3296 -0.0405
H13 -0.1555 -0.0230 -0.0711
O14 0.0805 -0.2018 -0.2326
H15 0.1329 -0.2155 -0.1526
H16 0.1642 -0.1975 0.1299
H17 0.1405 0.0298 0.1594
C18 0.0834 0.0375 0.0667
C19 0.0054 -0.0947 0.0509
H20 -0.0723 -0.0835 -0.2890
H21 -0.1143 0.2948 0.1894
C22 -0.0201 0.2384 -0.0576
N23 0.1044 -0.2033 0.0484
C24 -0.0010 0.1627 0.0707
C25 -0.0850 -0.1104 0.1675

Bonds of each atom but hydrogen, with their lengths:
N3: C25 0.1156
C4: H9 0.1082, H21 0.1082, C24 0.1334
C6: H7 0.1093, C11 0.1523, H13 0.1091, C19 0.1536
C11: H1 0.1094, C6 0.1523, O14 0.1413, H20 0.1088
O14: C11 0.1413, H15 0.0966
C18: H2 0.1090, H17 0.1091, C19 0.1543, C24 0.1510
C19: C6 0.1536, C18 0.1543, N23 0.1470, C25 0.1484
C22: H5 0.1090, H10 0.1090, H12 0.1087, C24 0.1502
N23: H8 0.1014, H16 0.1013, C19 0.1470
C24: C4 0.1334, C18 0.1510, C22 0.1502
C25: N3 0.1156, C19 0.1484

Double bond: C4=C24
Triple bond: N3#C25

SMILES: C=C(C)C[C@@](N)(C#N)CCO

Atoms in the order of the SMILES: C4, C24, C22, C18, C19, N23, C25, N3, C6, C11, O14